Bonds broken and formed, computed (isolated molecules, 298.15 K, bond dissociation enthalpies in kJ/mol, from a machine-learned potential, ±2 kJ/mol):

COCC1CC=CCC1 + hydrogen chloride (Cl) -> ClCC1CC=CCC1 + methanol (CO); broken C-O in COCC1CC=CCC1 360.4, Cl-H in hydrogen chloride (Cl) 431.1; formed C-Cl in ClCC1CC=CCC1 357.3, O-H in methanol (CO) 438.1; ΔH 791.5 - 795.4 = -3.9 kJ/mol